**Interaction energies (calculated, isolated molecules, molecules kept rigid in the shapes that they have in contact, zero with the same shapes far apart, ±0.1 kcal/mol)**

CC[C@@H](F)Cl and benzene (c1ccccc1), Cl···C

{"distance_angstrom": 3.39, "energy_kcal_per_mol": -2.2}
{"distance_angstrom": 3.59, "energy_kcal_per_mol": -3.9}
{"distance_angstrom": 3.79, "energy_kcal_per_mol": -4.4}
{"distance_angstrom": 3.99, "energy_kcal_per_mol": -4.1}
{"distance_angstrom": 4.19, "energy_kcal_per_mol": -3.6}
{"distance_angstrom": 4.49, "energy_kcal_per_mol": -2.8}
{"distance_angstrom": 4.79, "energy_kcal_per_mol": -2.1}
{"distance_angstrom": 5.29, "energy_kcal_per_mol": -1.3}
{"distance_angstrom": 5.79, "energy_kcal_per_mol": -0.8}
{"distance_angstrom": 6.79, "energy_kcal_per_mol": -0.4}
{"distance_angstrom": 7.79, "energy_kcal_per_mol": -0.2}
{"distance_angstrom": 9.79, "energy_kcal_per_mol": -0.1}

C[C@@H](Cl)C(=O)O and pyridine (c1ccncc1), H···N

{"distance_angstrom": 1.31, "energy_kcal_per_mol": -3.7}
{"distance_angstrom": 1.51, "energy_kcal_per_mol": -12.7}
{"distance_angstrom": 1.71, "energy_kcal_per_mol": -14.6}
{"distance_angstrom": 1.91, "energy_kcal_per_mol": -13.6}
{"distance_angstrom": 2.11, "energy_kcal_per_mol": -11.7}
{"distance_angstrom": 2.41, "energy_kcal_per_mol": -8.6}
{"distance_angstrom": 2.71, "energy_kcal_per_mol": -6.2}
{"distance_angstrom": 3.21, "energy_kcal_per_mol": -3.5}
{"distance_angstrom": 3.71, "energy_kcal_per_mol": -2.1}
{"distance_angstrom": 4.71, "energy_kcal_per_mol": -0.9}
{"distance_angstrom": 5.71, "energy_kcal_per_mol": -0.4}
{"distance_angstrom": 7.71, "energy_kcal_per_mol": -0.1}

phenol (Oc1ccccc1) and indole (c1ccc2[nH]ccc2c1), H···C

{"distance_angstrom": 2.03, "energy_kcal_per_mol": -3.9}
{"distance_angstrom": 2.23, "energy_kcal_per_mol": -6.9}
{"distance_angstrom": 2.43, "energy_kcal_per_mol": -7.6}
{"distance_angstrom": 2.63, "energy_kcal_per_mol": -7.2}
{"distance_angstrom": 2.83, "energy_kcal_per_mol": -6.4}
{"distance_angstrom": 3.13, "energy_kcal_per_mol": -5.1}
{"distance_angstrom": 3.43, "energy_kcal_per_mol": -3.9}
{"distance_angstrom": 3.93, "energy_kcal_per_mol": -2.5}
{"distance_angstrom": 4.43, "energy_kcal_per_mol": -1.7}
{"distance_angstrom": 5.43, "energy_kcal_per_mol": -0.8}
{"distance_angstrom": 6.43, "energy_kcal_per_mol": -0.4}
{"distance_angstrom": 8.43, "energy_kcal_per_mol": -0.2}

CC(C)N=O and dimethyl ether (COC), C···O

{"distance_angstrom": 2.86, "energy_kcal_per_mol": -1.6}
{"distance_angstrom": 3.06, "energy_kcal_per_mol": -2.8}
{"distance_angstrom": 3.26, "energy_kcal_per_mol": -3.1}
{"distance_angstrom": 3.46, "energy_kcal_per_mol": -2.9}
{"distance_angstrom": 3.66, "energy_kcal_per_mol": -2.6}
{"distance_angstrom": 3.96, "energy_kcal_per_mol": -2.1}
{"distance_angstrom": 4.26, "energy_kcal_per_mol": -1.6}
{"distance_angstrom": 4.76, "energy_kcal_per_mol": -1.0}
{"distance_angstrom": 5.26, "energy_kcal_per_mol": -0.7}
{"distance_angstrom": 6.26, "energy_kcal_per_mol": -0.3}
{"distance_angstrom": 7.26, "energy_kcal_per_mol": -0.2}
{"distance_angstrom": 9.26, "energy_kcal_per_mol": -0.1}